Electron affinities of radicals, computed (isolated molecules, 298.15 K, from a machine-learned potential, ±1.8 kJ/mol):

| radical | anion | electron affinity (kJ/mol) |
| --- | --- | --- |
| [CH2]C(=O)SCCO | [CH2-]C(=O)SCCO | 244.0 |
| CC(=O)SCC[O] | CC(=O)SCC[O-] | 215.0 |
| [CH2]C(=O)SCCl | [CH2-]C(=O)SCCl | 244.4 |
| [CH2]C(=O)SCF | [CH2-]C(=O)SCF | 237.6 |
| [CH2]C(=O)SCP(C)C | [CH2-]C(=O)SCP(C)C | 224.6 |